# Calculated enthalpies of isomers of C15H25N3O2 (gas phase, 298.15 K, from a machine-learned potential, ±0.3 kcal/mol)

| isomer | enthalpy above the lowest of these (kcal/mol) |
| --- | --- |
| CCOc1cncc(OC[C@@H]2CCCCN[C@@H]2NC)c1 | 1.5 |
| CCOc1cncc(OC[C@@H]2CCCCN[C@H]2NC)c1 | 0.0 |